# Calculated heats of reaction (isolated molecules, 298.15 K, machine-learned potential, ±0.6 kcal/mol)

reaction	type	heat of reaction (kcal/mol)
NCC[SiH2]N + ClCl -> NCC(Cl)[SiH2]N + Cl	chlorination of a saturated carbon	-28.4
NCC[SiH2]N + C -> CC[SiH2]N + CN	exchange of groups with methane	7.0
NCC[SiH2]N + C -> CCN + C[SiH2]N	exchange of groups with methane	2.0
NCC[SiH2]N + ClCl -> N[SiH2]CC(N)Cl + Cl	chlorination of a saturated carbon	-35.3
ClCC1CCO1 + ClCl -> ClCC1CC(Cl)O1 + Cl	chlorination of a saturated carbon	-33.7
ClCC1CCO1 + C -> CC1CCO1 + CCl	exchange of groups with methane	3.9
ClCC1CCO1 -> C=C1CCO1 + Cl	loss of hydrogen chloride	10.2
ClCC1CCO1 + ClCl -> ClCC1(Cl)CCO1 + Cl	chlorination of a saturated carbon	-34.4
Fc1ccc(Cl)nc1 + O[N+](=O)[O-] -> O=[N+]([O-])c1cc(Cl)ncc1F + O	nitration of the aromatic ring with nitric acid	-19.8
Fc1ccc(Cl)nc1 + O[N+](=O)[O-] -> O=[N+]([O-])c1cc(F)cnc1Cl + O	nitration of the aromatic ring with nitric acid	-20.2
Fc1ccc(Cl)nc1 + ClCl -> Fc1cnc(Cl)cc1Cl + Cl	chlorination of the aromatic ring	-26.0
Fc1ccc(Cl)nc1 + ClCl -> Fc1ccc(Cl)nc1Cl + Cl	chlorination of the aromatic ring	-27.9
C#CCNC(=O)C(N)S + O -> C#CCN + NC(S)C(=O)O	hydrolysis of the C(=O)-N bond	7.0
C#CCNC(=O)C(N)S + C -> C#CCNC(C)=O + NCS	exchange of groups with methane	5.1
C#CCNC(=O)C(N)S + ClCl -> C#CCNC(=O)C(N)(S)Cl + Cl	chlorination of a saturated carbon	-30.0
C#CCNC(=O)C(N)S + ClCl -> C#CC(Cl)NC(=O)C(N)S + Cl	chlorination of a saturated carbon	-27.5
CC=C(C1CC1)C(F)(F)F + O -> CC(O)C(C1CC1)C(F)(F)F	addition of water to the C=C bond	-10.2
CC=C(C1CC1)C(F)(F)F + C -> CC(F)(F)F + CC=CC1CC1	exchange of groups with methane	0.4
CC=C(C1CC1)C(F)(F)F + O -> CCC(O)(C1CC1)C(F)(F)F	addition of water to the C=C bond	-11.8
CC=C(C1CC1)C(F)(F)F + ClCl -> CC=C(C1CC1Cl)C(F)(F)F + Cl	chlorination of a saturated carbon	-28.3
C=CC(C=O)C=CC1CCC1 + O -> C=CC(C=CC1CCC1)C(O)O	hydration of the carbonyl group	-9.7
C=CC(C=O)C=CC1CCC1 + CO -> C=CC(C=CC1CCC1)C(O)OC	addition of methanol to the carbonyl group	-14.7
C=CC(C=O)C=CC1CCC1 + Br -> C=CC(C=O)CC(Br)C1CCC1	addition of hydrogen bromide to the C=C bond	-19.7
C=CC(C=O)C=CC1CCC1 + O -> C=CC(C=O)C(O)CC1CCC1	addition of water to the C=C bond	-12.3